# Computed bond strengths of CS(=O)CC(=S)OCN (gas phase, 298.15 K, from a machine-learned potential, ±0.5 kcal/mol)

bond: radicals formed | bond dissociation enthalpy (kcal/mol)
N-H: CS(=O)CC(=S)OC[NH] + hydrogen atom, [H] | 104.9
C-H: [CH2]S(=O)CC(=S)OCN + hydrogen atom, [H] | 101.4
C-H: CS(=O)CC(=S)O[CH]N + hydrogen atom, [H] | 97.1
C-O: CS(=O)C[C]=S + NC[O] | 94.7
C-H: CS(=O)[CH]C(=S)OCN + hydrogen atom, [H] | 93.3
C-N: [CH2]OC(=S)CS(C)=O + amino radical, [NH2] | 92.0
C-C: [CH2]S(C)=O + NCO[C]=S | 86.5
C-O: CS(=O)CC([O])=S + [CH2]N | 63.0
C-S: methyl radical, [CH3] + NCOC(=S)C[S]=O | 54.9
C-S: C[S]=O + [CH2]C(=S)OCN | 42.0